Computed vibrations (isolated molecules, harmonic)

**N[C@@H]1C[C@@H](C(F)(F)F)CCC1=O, C7H10F3NO**

Vibrational wavenumbers, cm⁻¹: 55, 65, 119, 156, 175, 233, 271, 274, 317, 360, 389, 434, 463, 502, 560, 578, 609, 676, 731, 752, 821, 870, 910, 915, 957, 999, 1016, 1063, 1102, 1117, 1148, 1163, 1174, 1217, 1237, 1278, 1289, 1308, 1323, 1351, 1367, 1377, 1396, 1405, 1431, 1472, 1495, 1514, 1661, 1778, 3032, 3045, 3048, 3056, 3076, 3096, 3111, 3129, 3494, 3580
Zero-point energy: 109.4 kcal/mol
Entropy at 298.15 K (vibrations below 60 cm^-1 counted as 60): 434.2 J/(mol K)
Rotational constants (GHz): 1.771, 0.579, 0.522

**N[C@@H]1C[C@H](C(F)(F)F)CCC1=O, C7H10F3NO**

Vibrational wavenumbers, cm⁻¹: 56, 63, 117, 149, 161, 179, 260, 290, 311, 337, 379, 420, 455, 490, 563, 587, 600, 667, 728, 744, 836, 887, 910, 935, 943, 1003, 1028, 1088, 1099, 1131, 1142, 1171, 1192, 1214, 1246, 1261, 1282, 1310, 1321, 1354, 1359, 1365, 1386, 1412, 1432, 1479, 1500, 1516, 1674, 1780, 3006, 3032, 3034, 3045, 3056, 3112, 3118, 3126, 3494, 3570
Zero-point energy: 109.2 kcal/mol
Entropy at 298.15 K (vibrations below 60 cm^-1 counted as 60): 438.9 J/(mol K)
Rotational constants (GHz): 1.769, 0.568, 0.483

**N[C@@H]1C[C@@H](C=O)CCC1=O, C7H11NO2**

Vibrational wavenumbers, cm⁻¹: 69, 76, 138, 145, 179, 275, 289, 331, 349, 395, 433, 561, 606, 653, 734, 750, 794, 856, 913, 916, 954, 986, 989, 1041, 1084, 1103, 1149, 1158, 1179, 1210, 1236, 1281, 1315, 1332, 1344, 1361, 1380, 1390, 1418, 1424, 1483, 1490, 1502, 1674, 1776, 1778, 2912, 3012, 3015, 3038, 3049, 3055, 3090, 3108, 3127, 3492, 3569
Zero-point energy: 111.5 kcal/mol
Entropy at 298.15 K (vibrations below 60 cm^-1 counted as 60): 406.2 J/(mol K)
Rotational constants (GHz): 2.131, 1.070, 0.875

**N[C@@H]1C[C@H](F)CCC1=O, C6H10FNO**

Vibrational wavenumbers, cm⁻¹: 71, 133, 160, 212, 281, 288, 370, 390, 414, 491, 504, 596, 714, 743, 841, 903, 922, 942, 999, 1020, 1061, 1081, 1108, 1143, 1172, 1191, 1233, 1255, 1278, 1324, 1340, 1348, 1355, 1407, 1412, 1417, 1479, 1497, 1516, 1674, 1781, 3006, 3030, 3033, 3041, 3054, 3111, 3117, 3128, 3496, 3573
Zero-point energy: 101.0 kcal/mol
Entropy at 298.15 K (vibrations below 60 cm^-1 counted as 60): 380.3 J/(mol K)
Rotational constants (GHz): 2.605, 1.281, 0.928

**N[C@@H]1C[C@H](O)CCC1=O, C6H11NO2**

Vibrational wavenumbers, cm⁻¹: 70, 163, 207, 267, 292, 333, 377, 394, 470, 492, 568, 651, 682, 730, 776, 818, 862, 894, 973, 976, 990, 1022, 1059, 1090, 1134, 1139, 1167, 1208, 1260, 1279, 1314, 1340, 1371, 1378, 1382, 1392, 1403, 1472, 1476, 1482, 1496, 1657, 1775, 3032, 3036, 3043, 3055, 3068, 3086, 3106, 3127, 3487, 3571, 3668
Zero-point energy: 109.4 kcal/mol
Entropy at 298.15 K (vibrations below 60 cm^-1 counted as 60): 371.8 J/(mol K)
Rotational constants (GHz): 2.379, 1.567, 1.235

**N[C@@H]1CCC(=O)[C@@H](Br)C1, C6H10BrNO**

Vibrational wavenumbers, cm⁻¹: 79, 103, 142, 210, 246, 274, 324, 379, 422, 465, 498, 533, 675, 726, 764, 819, 863, 919, 948, 976, 1039, 1073, 1076, 1127, 1145, 1177, 1213, 1250, 1279, 1287, 1300, 1335, 1356, 1367, 1420, 1432, 1476, 1479, 1506, 1660, 1776, 2985, 3028, 3037, 3050, 3084, 3088, 3129, 3144, 3496, 3580
Zero-point energy: 99.7 kcal/mol
Entropy at 298.15 K (vibrations below 60 cm^-1 counted as 60): 396.9 J/(mol K)
Rotational constants (GHz): 1.479, 0.897, 0.663